# Vibrations (calculated, isolated molecules, harmonic)

## CC(C)/C=C/C=C\C=C\c1ccc(C#N)cc1, C16H17N

Harmonic vibrations (cm^-1): 15, 28, 32, 48, 95, 100, 131, 154, 159, 180, 199, 228, 256, 276, 281, 325, 372, 381, 406, 438, 460, 487, 516, 519, 553, 560, 650, 666, 731, 750, 781, 840, 846, 858, 869, 870, 887, 932, 955, 968, 973, 975, 987, 992, 1013, 1036, 1043, 1130, 1133, 1145, 1192, 1196, 1206, 1225, 1235, 1256, 1280, 1294, 1318, 1328, 1344, 1345, 1353, 1367, 1400, 1419, 1437, 1461, 1494, 1496, 1508, 1516, 1545, 1599, 1627, 1652, 1672, 1692, 2277, 3029, 3030, 3034, 3102, 3107, 3115, 3118, 3120, 3145, 3148, 3157, 3168, 3181, 3185, 3197, 3210, 3212
Zero-point energy: 177.6 kcal/mol
Entropy at 298.15 K (vibrations below 60 cm^-1 counted as 60): 559.1 J/(mol K)
Rotational constants (GHz): 1.049, 0.126, 0.115

## c1ccc([C@H](c2cccs2)C2CCC2)cc1, C15H16S

Harmonic vibrations (cm^-1): 27, 34, 58, 73, 93, 110, 165, 212, 243, 281, 303, 331, 395, 410, 489, 515, 575, 601, 627, 646, 654, 707, 711, 755, 760, 778, 792, 815, 842, 858, 864, 871, 911, 913, 929, 938, 966, 987, 988, 1004, 1018, 1049, 1059, 1067, 1089, 1098, 1109, 1125, 1172, 1183, 1199, 1202, 1216, 1229, 1257, 1263, 1269, 1271, 1283, 1294, 1314, 1342, 1371, 1381, 1394, 1480, 1484, 1488, 1490, 1516, 1530, 1576, 1632, 1651, 3014, 3046, 3052, 3058, 3068, 3116, 3121, 3134, 3168, 3171, 3185, 3193, 3206, 3212, 3225, 3254
Zero-point energy: 168.1 kcal/mol
Entropy at 298.15 K (vibrations below 60 cm^-1 counted as 60): 500.3 J/(mol K)
Rotational constants (GHz): 0.555, 0.432, 0.283